Geometry (computed, gas phase, Å, at the energy minimum):

O=C(Nc1cnc([C@@H](O)[C@@H]2CCC[C@@H]2CBr)nc1)c1cnoc1, C15H17BrN4O3:

Rotational constants (GHz): 0.548, 0.065, 0.062

40
O=C(Nc1cnc([C@@H](O)[C@@H]2CCC[C@@H]2CBr)nc1)c1cnoc1 C15H17BrN4O3
H 0.872 2.434 -5.250
N -0.370 1.086 0.831
H -1.652 0.641 2.373
H -0.283 0.064 -4.785
H -1.277 1.498 -4.544
N -0.906 -1.796 2.980
H -0.224 3.516 -3.378
H -0.194 -5.478 4.999
H 2.121 4.256 -3.709
C -2.484 -3.187 5.160
H 2.648 3.126 -2.443
C 1.813 3.701 -2.828
O 2.279 0.907 -1.645
H 1.187 -2.375 1.249
N 1.198 -0.579 0.213
O 0.478 -3.606 2.952
H -1.515 0.485 -2.377
H 1.743 1.341 -4.157
Br 1.429 5.073 -1.487
C 0.639 0.619 0.087
C -0.492 0.689 -2.690
H -0.660 2.446 -1.389
H 0.107 -0.191 -2.449
C 0.726 -1.407 1.152
C 0.099 1.927 -1.972
C -0.326 -1.014 1.974
C 0.819 1.902 -4.300
C 1.198 1.528 -0.981
C -0.484 -3.024 3.414
C -1.291 -3.605 4.503
C -0.996 -4.774 5.129
H 1.555 2.430 -0.474
H -1.689 -1.382 3.457
H -3.097 -2.314 5.000
C -0.386 0.973 -4.194
O -1.901 -5.046 6.066
C 0.601 2.847 -3.114
C -0.835 0.269 1.761
N -2.856 -4.030 6.085
H 2.405 0.049 -1.216

O=C(Nc1cnc(CNO)cn1)c1cccnc1O, C11H11N5O3:

Rotational constants (GHz): 1.276, 0.145, 0.136

30
O=C(Nc1cnc(CNO)cn1)c1cccnc1O C11H11N5O3
H -3.655 -2.891 -2.821
C 0.992 1.315 0.579
H 2.712 3.236 0.771
H -2.922 -2.583 -0.510
H 0.123 0.838 -2.031
C 1.506 1.191 3.131
C 1.668 1.740 1.850
O 1.266 1.869 -0.472
C -2.161 -1.482 -2.197
C 3.003 2.625 4.077
N -1.505 -1.209 0.077
H -1.462 -2.187 -4.577
H 0.699 -0.051 4.266
N 0.082 0.306 0.682
C 2.568 2.795 1.747
C -0.666 -0.268 -0.346
N -1.311 -0.538 -2.613
H -0.093 -0.093 1.593
H 3.947 4.071 2.804
H 3.505 2.937 4.982
C -0.562 0.075 -1.703
N -2.148 -2.862 -4.249
O -1.345 -3.814 -3.520
C 3.247 3.253 2.867
C -2.968 -2.172 -3.262
O 0.649 0.161 3.326
H -3.547 -1.431 -3.816
H -1.522 -4.631 -3.989
N 2.145 1.609 4.209
C -2.246 -1.810 -0.852

O=C(Nc1cnc(Cl)o1)N1CCC[C@@H](C(F)(F)F)SC1, C10H11ClF3N3O2S:

Rotational constants (GHz): 0.452, 0.144, 0.122

31
O=C(Nc1cnc(Cl)o1)N1CCC[C@@H](C(F)(F)F)SC1 C10H11ClF3N3O2S
O 1.622 3.624 -0.161
H 3.566 1.506 -1.694
C 1.553 0.050 0.169
H -0.330 -3.653 -0.450
N 1.307 1.400 0.343
H 0.624 -2.731 1.584
C -3.480 -0.423 -0.529
C 2.010 2.334 -0.397
C -1.744 -2.124 0.066
H 1.734 -2.454 0.240
N 0.781 -0.772 0.958
O 2.396 -0.370 -0.599
C -0.165 -0.294 1.920
H -1.452 -0.278 -1.020
H -1.963 -2.390 1.102
F -4.310 -0.946 0.376
C -2.022 -0.631 -0.159
F -3.784 0.870 -0.658
F -3.748 -1.012 -1.702
H 0.377 1.680 0.628
H 0.268 0.484 2.550
Cl 2.234 6.021 -0.931
C 2.454 4.345 -0.956
C 0.761 -2.194 0.645
H -0.443 -1.130 2.555
C 3.026 2.337 -1.289
N 3.298 3.666 -1.636
H -0.096 -2.149 -1.319
S -1.682 0.479 1.249
H -2.455 -2.677 -0.548
C -0.337 -2.567 -0.339

O=C(Nc1cnc(S)o1)[C@@H]1CCCc2ccsc21, C12H12N2O2S2:

Rotational constants (GHz): 0.578, 0.198, 0.172

30
O=C(Nc1cnc(S)o1)[C@@H]1CCCc2ccsc21 C12H12N2O2S2
H 0.116 -3.308 -0.410
H 0.032 -3.224 -2.157
C -1.382 -0.707 -2.128
C 1.152 -1.652 -1.277
C -1.336 -1.886 -1.162
S 0.660 2.322 5.310
C 0.002 -2.617 -1.248
H -1.491 -1.522 -0.143
C -0.344 0.356 -1.736
C -0.520 1.742 1.764
C -0.219 2.314 3.806
N -1.322 2.892 3.493
H -2.366 -0.241 -2.136
H -0.225 3.141 5.886
H -0.271 1.093 -2.539
H -2.391 2.859 1.592
C 0.978 -0.314 -1.517
C -0.886 1.139 -0.538
O -1.926 1.763 -0.608
C 3.357 -0.919 -1.224
C 2.527 -1.995 -1.111
H -2.150 -2.578 -1.376
H -1.163 -1.051 -3.141
S 2.486 0.522 -1.543
C -1.541 2.533 2.157
N -0.151 1.080 0.611
H 4.430 -0.894 -1.140
O 0.350 1.581 2.808
H 0.718 0.569 0.617
H 2.877 -2.997 -0.914